Bond lengths and angles, computed (isolated molecules, atoms numbered as in the SMILES, hydrogens last):

O=C(O)C[C@H]1C=C([C@@H]2CO2)C1

bond,length (Å)
O1=C2,1.203
C2-O3,1.350
C2-C4,1.503
C4-C5,1.514
C5-C6,1.515
C6=C7,1.342
C7-C8,1.464
C8-C9,1.466
C9-O10,1.425
C7-C11,1.515
C11-C5,1.565
O10-C8,1.438

angle,value (degrees)
O1-C2-O3,122.5
O1-C2-C4,125.8
O3-C2-C4,111.7
C2-C4-C5,112.3
C4-C5-C6,116.3
C4-C5-C11,115.0
C6-C5-C11,86.0
C5-C6-C7,93.9
C6-C7-C8,134.3
C6-C7-C11,94.5
C8-C7-C11,131.2
C7-C8-C9,120.9
C7-C8-O10,115.7
C9-C8-O10,58.7

Cc1cc2ncnnc2cc1C(F)F

bond,length (Å)
C1-C2,1.501
C2:C3,1.371
C3:C4,1.415
C4:N5,1.353
N5:C6,1.312
C6:N7,1.363
N7:N8,1.301
N8:C9,1.357
C9:C10,1.415
C10:C11,1.366
C11-C12,1.498
C12-F13,1.361
C12-F14,1.360
C11:C2,1.436
C9:C4,1.406

angle,value (degrees)
C1-C2-C3,120.0
C1-C2-C11,121.4
C3-C2-C11,118.6
C2-C3-C4,121.1
C3-C4-N5,120.8
C3-C4-C9,119.6
N5-C4-C9,119.6
C4-N5-C6,114.6
N5-C6-N7,127.6
C6-N7-N8,118.4
N7-N8-C9,118.3
N8-C9-C10,119.0
N8-C9-C4,121.5
C10-C9-C4,119.5

CC[C@H]1C[C@H]1/C=C\OC(C)=O

bond,length (Å)
C1-C2,1.523
C2-C3,1.506
C3-C4,1.495
C4-C5,1.514
C5-C6,1.471
C6=C7,1.331
C7-O8,1.385
O8-C9,1.359
C9-C10,1.497
C9=O11,1.200
C5-C3,1.517

angle,value (degrees)
C1-C2-C3,112.1
C2-C3-C4,121.1
C2-C3-C5,121.2
C4-C3-C5,60.3
C3-C4-C5,60.5
C4-C5-C6,119.5
C4-C5-C3,59.1
C6-C5-C3,121.0
C5-C6-C7,125.2
C6-C7-O8,119.8
C7-O8-C9,117.1
O8-C9-C10,110.1
O8-C9-O11,123.9
C10-C9-O11,126.0

CC[C@H]1C[C@@H]1/C=C/OC(C)=O

bond,length (Å)
C1-C2,1.523
C2-C3,1.504
C3-C4,1.501
C4-C5,1.505
C5-C6,1.478
C6=C7,1.328
C7-O8,1.384
O8-C9,1.359
C9-C10,1.497
C9=O11,1.201
C5-C3,1.509

angle,value (degrees)
C1-C2-C3,112.2
C2-C3-C4,120.4
C2-C3-C5,119.5
C4-C3-C5,60.0
C3-C4-C5,60.3
C4-C5-C6,121.6
C4-C5-C3,59.7
C6-C5-C3,120.4
C5-C6-C7,123.5
C6-C7-O8,119.3
C7-O8-C9,117.0
O8-C9-C10,110.1
O8-C9-O11,123.9
C10-C9-O11,126.0

CC[C@H]1C[C@@H]1/C=C\OC(C)=O

bond,length (Å)
C1-C2,1.523
C2-C3,1.505
C3-C4,1.495
C4-C5,1.514
C5-C6,1.469
C6=C7,1.330
C7-O8,1.386
O8-C9,1.358
C9-C10,1.497
C9=O11,1.200
C5-C3,1.511

angle,value (degrees)
C1-C2-C3,112.0
C2-C3-C4,120.5
C2-C3-C5,118.6
C4-C3-C5,60.5
C3-C4-C5,60.3
C4-C5-C6,119.2
C4-C5-C3,59.2
C6-C5-C3,119.4
C5-C6-C7,125.6
C6-C7-O8,119.5
C7-O8-C9,117.1
O8-C9-C10,110.1
O8-C9-O11,123.9
C10-C9-O11,125.9